# Enthalpies of isomers, computed (isolated molecules, 298.15 K, machine-learned potential, ±0.8 kJ/mol)

## C5H6F3NO

isomer: ΔH relative to the lowest isomer listed (kJ/mol)
NCC(=O)/C=C/C(F)(F)F: 0
NCC(=O)/C=C\C(F)(F)F: 20

## C7H13NO2

CC(=O)O/N=C/C(C)(C)C: 0
CC(=O)O/N=C\C(C)(C)C: 10